Calculated tautomers (gas phase, 298.15 K, from a machine-learned potential, ±0.5 kcal/mol)

{"tautomer_a": "C=CCNC(=O)NCOC(C)=O", "tautomer_b": "C=CCNC(O)=NCOC(=C)O", "delta_h_a_to_b_kcal_per_mol": 43.3, "delta_g_a_to_b_kcal_per_mol": 44.3, "b_at_equilibrium": "<1"}
{"tautomer_a": "C=CCNC(=O)NCOC(C)=O", "tautomer_b": "C=CCN=C(O)NCOC(=C)O", "delta_h_a_to_b_kcal_per_mol": 43.3, "delta_g_a_to_b_kcal_per_mol": 44.9, "b_at_equilibrium": "<1"}
{"tautomer_a": "C=CCNC(=O)NCOC(C)=O", "tautomer_b": "C=CCNC(O)=NCOC(C)=O", "delta_h_a_to_b_kcal_per_mol": 13.2, "delta_g_a_to_b_kcal_per_mol": 14.3, "b_at_equilibrium": "<1"}
{"tautomer_a": "C=CCNC(=O)NCOC(C)=O", "tautomer_b": "C=CCN=C(O)NCOC(C)=O", "delta_h_a_to_b_kcal_per_mol": 16.4, "delta_g_a_to_b_kcal_per_mol": 17.1, "b_at_equilibrium": "<1"}
{"tautomer_a": "C=CCNC(=O)NCS(C)(=O)=O", "tautomer_b": "C=CCN=C(O)NCS(C)(=O)=O", "delta_h_a_to_b_kcal_per_mol": 17.1, "delta_g_a_to_b_kcal_per_mol": 17.8, "b_at_equilibrium": "<1"}
{"tautomer_a": "C=CCNC(=O)NCS(C)(=O)=O", "tautomer_b": "C=CCNC(O)=NCS(C)(=O)=O", "delta_h_a_to_b_kcal_per_mol": 11.9, "delta_g_a_to_b_kcal_per_mol": 12.7, "b_at_equilibrium": "<1"}
{"tautomer_a": "C=CCNC(=O)NC[N+](=O)[O-]", "tautomer_b": "C=CCNC(=O)NC=[N+]([O-])O", "delta_h_a_to_b_kcal_per_mol": 10.8, "delta_g_a_to_b_kcal_per_mol": 9.9, "b_at_equilibrium": "<1"}
{"tautomer_a": "C=CCNC(=O)NC[N+](=O)[O-]", "tautomer_b": "C=CCN=C(O)NC[N+](=O)[O-]", "delta_h_a_to_b_kcal_per_mol": 16.0, "delta_g_a_to_b_kcal_per_mol": 15.9, "b_at_equilibrium": "<1"}
{"tautomer_a": "C=CCNC(=O)NC[N+](=O)[O-]", "tautomer_b": "C=CCNC(O)=NC=[N+]([O-])O", "delta_h_a_to_b_kcal_per_mol": 17.6, "delta_g_a_to_b_kcal_per_mol": 17.4, "b_at_equilibrium": "<1"}
{"tautomer_a": "C=CCNC(=O)NC[N+](=O)[O-]", "tautomer_b": "C=CCNC(O)=NC[N+](=O)[O-]", "delta_h_a_to_b_kcal_per_mol": 14.4, "delta_g_a_to_b_kcal_per_mol": 14.4, "b_at_equilibrium": "<1"}
{"tautomer_a": "CC(=O)CNC(=O)NCBr", "tautomer_b": "C=C(O)CNC(=O)NCBr", "delta_h_a_to_b_kcal_per_mol": 11.2, "delta_g_a_to_b_kcal_per_mol": 12.6, "b_at_equilibrium": "<1"}
{"tautomer_a": "CC(=O)CNC(=O)NCBr", "tautomer_b": "CC(O)=CNC(O)=NCBr", "delta_h_a_to_b_kcal_per_mol": 20.6, "delta_g_a_to_b_kcal_per_mol": 22.5, "b_at_equilibrium": "<1"}
{"tautomer_a": "CC(=O)CNC(=O)NCBr", "tautomer_b": "CC(O)=CNC(=O)NCBr", "delta_h_a_to_b_kcal_per_mol": 8.2, "delta_g_a_to_b_kcal_per_mol": 9.8, "b_at_equilibrium": "<1"}
{"tautomer_a": "CC(=O)CNC(=O)NCBr", "tautomer_b": "CC(=O)CNC(O)=NCBr", "delta_h_a_to_b_kcal_per_mol": 14.0, "delta_g_a_to_b_kcal_per_mol": 14.2, "b_at_equilibrium": "<1"}
{"tautomer_a": "CC(=O)CNC(=O)NCC(C)(C)C", "tautomer_b": "CC(O)=CNC(=O)NCC(C)(C)C", "delta_h_a_to_b_kcal_per_mol": 7.3, "delta_g_a_to_b_kcal_per_mol": 8.5, "b_at_equilibrium": "<1"}
{"tautomer_a": "CC(=O)CNC(=O)NCC(C)(C)C", "tautomer_b": "CC(=O)CN=C(O)NCC(C)(C)C", "delta_h_a_to_b_kcal_per_mol": 15.2, "delta_g_a_to_b_kcal_per_mol": 16.4, "b_at_equilibrium": "<1"}
{"tautomer_a": "CC(=O)CNC(=O)NCC(C)(C)C", "tautomer_b": "CC(=O)CNC(O)=NCC(C)(C)C", "delta_h_a_to_b_kcal_per_mol": 17.2, "delta_g_a_to_b_kcal_per_mol": 17.6, "b_at_equilibrium": "<1"}
{"tautomer_a": "CC(=O)CNC(=O)NCC(C)(C)C", "tautomer_b": "C=C(O)CNC(O)=NCC(C)(C)C", "delta_h_a_to_b_kcal_per_mol": 26.4, "delta_g_a_to_b_kcal_per_mol": 27.9, "b_at_equilibrium": "<1"}
{"tautomer_a": "CC(=O)CNC(=O)NCC(F)(F)F", "tautomer_b": "CC(O)=CNC(O)=NCC(F)(F)F", "delta_h_a_to_b_kcal_per_mol": 26.1, "delta_g_a_to_b_kcal_per_mol": 27.5, "b_at_equilibrium": "<1"}
{"tautomer_a": "CC(=O)CNC(=O)NCC(F)(F)F", "tautomer_b": "C=C(O)CN=C(O)NCC(F)(F)F", "delta_h_a_to_b_kcal_per_mol": 28.4, "delta_g_a_to_b_kcal_per_mol": 30.0, "b_at_equilibrium": "<1"}
{"tautomer_a": "CC(=O)CNC(=O)NCC(F)(F)F", "tautomer_b": "CC(=O)CNC(O)=NCC(F)(F)F", "delta_h_a_to_b_kcal_per_mol": 17.4, "delta_g_a_to_b_kcal_per_mol": 18.2, "b_at_equilibrium": "<1"}
{"tautomer_a": "CC(=O)CNC(=O)NCC(F)(F)F", "tautomer_b": "CC(O)=CNC(=O)NCC(F)(F)F", "delta_h_a_to_b_kcal_per_mol": 8.1, "delta_g_a_to_b_kcal_per_mol": 9.4, "b_at_equilibrium": "<1"}